# Snake of single atoms of Al, Cl and H, Al4H4Cl4, computed

Start (Å):
H 0.02 -0.05 -0.08
Cl 0.96 1.53 -0.08
Al 2.30 2.38 0.03
Al 3.69 1.23 -0.02
Al 4.57 -0.21 -0.05
H 5.66 -1.73 -0.07
Cl 7.17 -2.41 0.05
Cl 8.22 -1.06 -0.01
Al 9.37 0.55 -0.05
H 10.23 1.93 0.03
Cl 11.63 2.21 -0.05
H 12.87 0.85 0.03

Relaxed: Al2H, AlHCl, AlCl and 2 HCl (hydrogen chloride)
Energy released: 734 kcal/mol, ±2%

Heated to 2200 K, 1.5 ps at each temperature: Al2Cl2, 2 AlH and 2 HCl

# Stick-man of single atoms of O and P, P10O9

Start (Å):
P 1.93 -0.00 0.01
P 1.04 1.63 0.06
P -0.93 1.70 -0.12
P -1.94 0.10 -0.17
P -0.88 -1.71 0.05
P 0.94 -1.64 0.02
O 0.02 -3.86 -0.12
O 0.04 -5.82 0.06
O -0.03 -7.74 -0.00
P -4.47 -3.34 0.02
P -2.82 -3.36 -0.14
P 2.72 -3.16 0.05
P 4.42 -2.67 0.00
O -3.10 -12.69 0.11
O -2.25 -11.23 0.02
O -1.29 -9.96 -0.04
O 1.38 -9.79 0.10
O 2.24 -11.22 -0.05
O 3.20 -12.78 0.03

Relaxed: P8O, 3 O2 (oxygen), P2 and 2 O
Energy released: 2273 kJ/mol, ±2%

Heated to 2200 K, 1.5 ps at each temperature: P8O, 4 O2 (oxygen) and P2